Enthalpies of isomers (calculated, isolated molecules, 298.15 K)

**C8H16N2O3S (±0.2 kcal/mol)**

isomer: ΔH relative to the lowest isomer listed (kcal/mol)
CS(=O)(=O)[C@@H]1N[C@H]2CCN(CCO)[C@H]21: 0.0
CS(=O)(=O)[C@@H]1N[C@@H]2CCN(CCO)[C@H]12: 1.1
CS(=O)(=O)[C@@H]1N[C@@H]2CCN(CCO)[C@@H]12: 28.0
CS(=O)(=O)[C@@H]1N[C@H]2CCN(CCO)[C@@H]21: 30.3

**C11H10O4 (±0.7 kcal/mol)**

CC(=O)OC(=O)CC(=O)c1ccccc1: 0.0
O=C(O)[C@@H](Cc1ccco1)c1ccco1: 27.4
O=CCOC(=O)/C=C/Oc1ccccc1: 35.8
C#CCCC(=O)OC(=O)Cc1ccco1: 57.3